**Conformers (calculated, gas phase, atoms numbered as in the SMILES, hydrogens last, from a machine-learned potential, ±0.4 kJ/mol)**

C=C[C@H]1[C@H]2CC[C@H](CO)[C@H]2OC[C@H]1C=O

{"conformer": "1", "shape": "C1-C2-C3-C4 -143°; C6-C7-C8-O9 -63°; C7-C8-O9-H28 179°; C12-C13-C14-O15 -55°; C2 on C3 equatorial; C5 on C4 axial; C7 on C10 equatorial; C14 on C13 axial", "energy_above_the_lowest_kj_per_mol": 0.00}
{"conformer": "2", "shape": "C1-C2-C3-C4 14°; C6-C7-C8-O9 180°; C7-C8-O9-H28 -60°; C12-C13-C14-O15 -27°; C2 on C3 equatorial; C5 on C4 axial; C7 on C10 equatorial; C14 on C13 axial", "energy_above_the_lowest_kj_per_mol": 0.19}
{"conformer": "3", "shape": "C1-C2-C3-C4 126°; C6-C7-C8-O9 57°; C7-C8-O9-H28 62°; C12-C13-C14-O15 -22°; C2 on C3 equatorial; C5 on C4 axial; C7 on C10 equatorial; C14 on C13 axial", "energy_above_the_lowest_kj_per_mol": 2.04}
{"conformer": "4", "shape": "C1-C2-C3-C4 -138°; C6-C7-C8-O9 -173°; C7-C8-O9-H28 -62°; C12-C13-C14-O15 -122°; C2 on C3 equatorial; C5 on C4 axial; C7 on C10 equatorial; C14 on C13 axial", "energy_above_the_lowest_kj_per_mol": 3.22}
{"conformer": "5", "shape": "C1-C2-C3-C4 -138°; C6-C7-C8-O9 -172°; C7-C8-O9-H28 -175°; C12-C13-C14-O15 -124°; C2 on C3 equatorial; C5 on C4 axial; C7 on C10 equatorial; C14 on C13 axial", "energy_above_the_lowest_kj_per_mol": 4.03}

C=C[C@H]1[C@H]2CC[C@H](CO)[C@@H]2OC[C@@H]1C=O

{"conformer": "1", "shape": "C1-C2-C3-C4 121°; C6-C7-C8-O9 173°; C7-C8-O9-H28 58°; C12-C13-C14-O15 -137°; C2 on C3 axial; C5 on C4 equatorial; C7 on C10 equatorial; C14 on C13 axial; hydrogen bond O9-H···O11 2.02 Å", "energy_above_the_lowest_kj_per_mol": 0.00}
{"conformer": "2", "shape": "C1-C2-C3-C4 -124°; C6-C7-C8-O9 173°; C7-C8-O9-H28 59°; C12-C13-C14-O15 -138°; C2 on C3 axial; C5 on C4 equatorial; C7 on C10 equatorial; C14 on C13 axial; hydrogen bond O9-H···O11 2.02 Å", "energy_above_the_lowest_kj_per_mol": 2.14}
{"conformer": "3", "shape": "C1-C2-C3-C4 121°; C6-C7-C8-O9 63°; C7-C8-O9-H28 179°; C12-C13-C14-O15 -137°; C2 on C3 axial; C5 on C4 equatorial; C7 on C10 equatorial; C14 on C13 axial", "energy_above_the_lowest_kj_per_mol": 11.63}
{"conformer": "4", "shape": "C1-C2-C3-C4 121°; C6-C7-C8-O9 66°; C7-C8-O9-H28 -62°; C12-C13-C14-O15 -135°; C2 on C3 axial; C5 on C4 equatorial; C7 on C10 equatorial; C14 on C13 axial", "energy_above_the_lowest_kj_per_mol": 13.05}

C#Cc1nn(C(F)(F)F)cc1SCS

{"conformer": "1", "shape": "N4-N5-C6-F7 -178°; C10-C11-S12-C13 -107°; C11-S12-C13-S14 65°; S12-C13-S14-H19 64°", "energy_above_the_lowest_kj_per_mol": 0.00}
{"conformer": "2", "shape": "N4-N5-C6-F7 -61°; C10-C11-S12-C13 111°; C11-S12-C13-S14 -62°; S12-C13-S14-H19 -63°", "energy_above_the_lowest_kj_per_mol": 0.00}
{"conformer": "3", "shape": "N4-N5-C6-F7 179°; C10-C11-S12-C13 -112°; C11-S12-C13-S14 64°; S12-C13-S14-H19 -72°", "energy_above_the_lowest_kj_per_mol": 0.33}
{"conformer": "4", "shape": "N4-N5-C6-F7 177°; C10-C11-S12-C13 -113°; C11-S12-C13-S14 -174°; S12-C13-S14-H19 67°", "energy_above_the_lowest_kj_per_mol": 4.08}
{"conformer": "5", "shape": "N4-N5-C6-F7 178°; C10-C11-S12-C13 -115°; C11-S12-C13-S14 176°; S12-C13-S14-H19 -67°", "energy_above_the_lowest_kj_per_mol": 4.57}

19
C#Cc1nn(C(F)(F)F)cc1SCS conformer 1, 0.00 kJ/mol
C 0.56 -3.22 1.34
C 0.12 -2.28 0.72
C -0.37 -1.12 0.05
N -0.79 -1.17 -1.21
N -1.15 0.10 -1.48
C -1.69 0.38 -2.77
F -1.93 1.69 -2.84
F -0.83 0.05 -3.72
F -2.81 -0.27 -2.98
C -0.97 0.95 -0.44
C -0.46 0.20 0.59
S -0.04 0.74 2.19
C 1.77 0.69 2.05
S 2.51 1.83 0.86
H 0.92 -4.06 1.86
H -1.20 2.00 -0.50
H 2.15 0.88 3.05
H 2.08 -0.31 1.75
H 2.13 2.95 1.49

19
C#Cc1nn(C(F)(F)F)cc1SCS conformer 2, 0.00 kJ/mol
C -3.02 -1.43 -1.02
C -2.05 -0.72 -0.90
C -0.88 0.06 -0.74
N -0.91 1.39 -0.79
N 0.37 1.76 -0.59
C 0.69 3.15 -0.61
F 0.40 3.68 -1.79
F 1.99 3.29 -0.38
F 0.01 3.81 0.31
C 1.21 0.71 -0.39
C 0.44 -0.42 -0.48
S 0.97 -2.07 -0.34
C 0.19 -2.51 1.23
S 0.72 -1.57 2.68
H -3.88 -2.05 -1.14
H 2.26 0.84 -0.20
H -0.89 -2.37 1.15
H 0.39 -3.57 1.37
H 1.99 -1.97 2.65

19
C#Cc1nn(C(F)(F)F)cc1SCS conformer 3, 0.33 kJ/mol
C -0.89 -0.27 -3.31
C -0.37 0.01 -2.26
C 0.18 0.35 -0.99
N 1.49 0.39 -0.80
N 1.61 0.73 0.50
C 2.92 0.87 1.05
F 2.82 1.22 2.32
F 3.61 1.79 0.40
F 3.59 -0.27 0.97
C 0.42 0.88 1.14
C -0.55 0.65 0.20
S -2.27 0.73 0.43
C -2.68 -1.03 0.25
S -1.99 -2.14 1.50
H -1.33 -0.52 -4.25
H 0.35 1.14 2.18
H -3.76 -1.08 0.36
H -2.41 -1.36 -0.75
H -0.73 -2.08 1.05

19
C#Cc1nn(C(F)(F)F)cc1SCS conformer 4, 4.08 kJ/mol
C 1.22 -0.72 2.94
C 0.66 -0.79 1.87
C 0.00 -0.79 0.61
N -0.10 -1.89 -0.13
N -0.78 -1.49 -1.22
C -1.04 -2.45 -2.24
F -1.77 -1.87 -3.18
F 0.08 -2.90 -2.78
F -1.70 -3.49 -1.75
C -1.09 -0.17 -1.21
C -0.61 0.33 -0.03
S -0.77 1.97 0.57
C 0.97 2.48 0.50
S 1.15 4.11 1.23
H 1.71 -0.69 3.88
H -1.63 0.30 -2.01
H 1.58 1.75 1.02
H 1.29 2.56 -0.53
H 0.84 3.75 2.48

CCO[C@@H]1CC[C@H](Cl)CC1

{"conformer": "1", "shape": "C1-C2-O3-C4 -171°; C2-O3-C4-C5 -68°; O3 on C4 axial; Cl8 on C7 equatorial", "energy_above_the_lowest_kj_per_mol": 0.00}
{"conformer": "2", "shape": "C1-C2-O3-C4 -176°; C2-O3-C4-C5 -74°; O3 on C4 equatorial; Cl8 on C7 axial", "energy_above_the_lowest_kj_per_mol": 2.30}
{"conformer": "3", "shape": "C1-C2-O3-C4 -85°; C2-O3-C4-C5 -84°; O3 on C4 equatorial; Cl8 on C7 axial", "energy_above_the_lowest_kj_per_mol": 7.25}
{"conformer": "4", "shape": "C1-C2-O3-C4 -174°; C2-O3-C4-C5 70°; O3 on C4 equatorial; Cl8 on C7 axial", "energy_above_the_lowest_kj_per_mol": 9.69}
{"conformer": "5", "shape": "C1-C2-O3-C4 -69°; C2-O3-C4-C5 91°; O3 on C4 equatorial; Cl8 on C7 axial", "energy_above_the_lowest_kj_per_mol": 19.14}

CCO[C@@H]1CC[C@@H](Cl)CC1

{"conformer": "1", "shape": "C1-C2-O3-C4 -178°; C2-O3-C4-C5 -77°; O3 on C4 equatorial; Cl8 on C7 equatorial", "energy_above_the_lowest_kj_per_mol": 0.00}
{"conformer": "2", "shape": "C1-C2-O3-C4 -85°; C2-O3-C4-C5 -85°; O3 on C4 equatorial; Cl8 on C7 equatorial", "energy_above_the_lowest_kj_per_mol": 4.71}
{"conformer": "3", "shape": "C1-C2-O3-C4 173°; C2-O3-C4-C5 57°; O3 on C4 equatorial; Cl8 on C7 equatorial", "energy_above_the_lowest_kj_per_mol": 9.46}
{"conformer": "4", "shape": "C1-C2-O3-C4 178°; C2-O3-C4-C5 -82°", "energy_above_the_lowest_kj_per_mol": 22.25}

O=S(=O)(Nc1cnc[nH]1)c1cn(CO[C@H]2CCCCN2)cn1

{"conformer": "1", "shape": "O1-S2-N4-C5 174°; S2-N4-C5-C6 -109°; O1-S2-C10-C11 131°; C11-N12-C13-O14 -108°; N12-C13-O14-C15 74°; O14 on C15 axial", "energy_above_the_lowest_kj_per_mol": 0.00}
{"conformer": "2", "shape": "O1-S2-N4-C5 -175°; S2-N4-C5-C6 108°; O1-S2-C10-C11 -128°; C11-N12-C13-O14 97°; N12-C13-O14-C15 -60°", "energy_above_the_lowest_kj_per_mol": 22.08}
{"conformer": "3", "shape": "O1-S2-N4-C5 -32°; S2-N4-C5-C6 123°; O1-S2-C10-C11 -116°; C11-N12-C13-O14 94°; N12-C13-O14-C15 -61°; hydrogen bond N9-H···N22 2.02 Å", "energy_above_the_lowest_kj_per_mol": 22.97}
{"conformer": "4", "shape": "O1-S2-N4-C5 -55°; S2-N4-C5-C6 -109°; O1-S2-C10-C11 -3°; C11-N12-C13-O14 -106°; N12-C13-O14-C15 67°", "energy_above_the_lowest_kj_per_mol": 24.43}
{"conformer": "5", "shape": "O1-S2-N4-C5 174°; S2-N4-C5-C6 -110°; O1-S2-C10-C11 129°; C11-N12-C13-O14 -98°; N12-C13-O14-C15 98°", "energy_above_the_lowest_kj_per_mol": 25.98}